## Bond dissociation enthalpies of CC(O)=CCO, calculated (gas phase, 298.15 K, machine-learned potential, ±0.018 eV)

bond	radicals formed	bond dissociation enthalpy (eV)
C-C	methyl radical ([CH3]) + O[C]=CCO	4.542
C-O	C[C]=CCO + hydroxyl radical ([OH])	4.847
C-C	[CH]=C(C)O + [CH2]O	4.413
C-O	[CH2]C=C(C)O + hydroxyl radical ([OH])	3.489
C-H	[CH2]C(O)=CCO + hydrogen atom ([H])	3.887
O-H	CC([O])=CCO + hydrogen atom ([H])	3.648
C-H	CC(O)=[C]CO + hydrogen atom ([H])	4.921
C-H	CC(O)=C[CH]O + hydrogen atom ([H])	3.536
O-H	CC(O)=CC[O] + hydrogen atom ([H])	4.493